Acidities (calculated, gas phase, 298.15 K, machine-learned potential, ±0.02 eV):

CC(C)c1cscc1O

| ion formed | atom | deprotonation enthalpy (eV) |
| --- | --- | --- |
| CC(C)c1cscc1[O-] | O | 15.059 |

NCC1CCC2NCNCC2C1

| ion formed | atom | deprotonation enthalpy (eV) |
| --- | --- | --- |
| NCC1CCC2[N-]CNCC2C1 | N | 16.581 |
| NCC1CCC2NC[N-]CC2C1 | N | 16.637 |
| [NH-]CC1CCC2NCNCC2C1 | N | 17.028 |

N#CC(CN)CS

| ion formed | atom | deprotonation enthalpy (eV) |
| --- | --- | --- |
| N#CC(CN)C[S-] | S | 14.630 |
| N#C[C-](CN)CS | C | 15.592 |

N#CCC(=O)c1cccc(N)c1

| ion formed | atom | deprotonation enthalpy (eV) |
| --- | --- | --- |
| N#C[CH-]C(=O)c1cccc(N)c1 | C | 14.563 |
| N#CCC(=O)c1cccc([NH-])c1 | N | 15.271 |

C=CC(C(N)=O)S(C)=O

| ion formed | atom | deprotonation enthalpy (eV) |
| --- | --- | --- |
| C=C[C-](C(N)=O)S(C)=O | C | 14.885 |
| C=CC(C([NH-])=O)S(C)=O | N | 15.177 |